Vibrations (computed, gas phase, harmonic)

C=CC/C=C\N=[N+]=[N-], C5H7N3:

Frequencies (harmonic, cm-1): 30, 75, 80, 155, 237, 254, 422, 485, 542, 607, 645, 666, 748, 907, 935, 944, 950, 983, 1020, 1071, 1153, 1240, 1275, 1309, 1319, 1327, 1424, 1457, 1485, 1688, 1701, 2185, 3040, 3094, 3142, 3155, 3168, 3192, 3237
Zero-point energy: 3.183 eV
Entropy at 298.15 K (vibrations below 60 cm^-1 counted as 60): 383.3 J/(mol K)
Rotational constants (GHz): 9.199, 0.751, 0.724

CC(=O)N/C=C/N=[N+]=[N-], C4H6N4O:

Frequencies (harmonic, cm-1): 33, 58, 97, 107, 152, 225, 340, 342, 353, 495, 500, 530, 632, 654, 733, 822, 906, 937, 1014, 1058, 1079, 1165, 1272, 1285, 1344, 1350, 1408, 1479, 1498, 1563, 1717, 1752, 2183, 3058, 3139, 3154, 3208, 3238, 3670
Zero-point energy: 3.010 eV
Entropy at 298.15 K (vibrations below 60 cm^-1 counted as 60): 407.9 J/(mol K)
Rotational constants (GHz): 5.658, 0.668, 0.600

CC(C)(C)/C=C\N=[N+]=[N-], C6H11N3:

Frequencies (harmonic, cm-1): 48, 92, 112, 224, 226, 256, 264, 293, 295, 370, 387, 407, 534, 558, 616, 705, 730, 764, 916, 941, 950, 954, 966, 1025, 1058, 1068, 1235, 1248, 1266, 1302, 1318, 1398, 1399, 1417, 1437, 1485, 1494, 1496, 1508, 1512, 1527, 1686, 2183, 3025, 3030, 3033, 3100, 3103, 3104, 3110, 3128, 3131, 3156, 3178
Zero-point energy: 4.573 eV
Entropy at 298.15 K (vibrations below 60 cm^-1 counted as 60): 408.0 J/(mol K)
Rotational constants (GHz): 3.962, 0.799, 0.778

CC(C)/C=C\N=[N+]=[N-], C5H9N3:

Frequencies (harmonic, cm-1): 28, 78, 116, 223, 231, 244, 256, 347, 408, 531, 552, 614, 684, 756, 838, 934, 949, 953, 977, 1002, 1138, 1179, 1201, 1259, 1313, 1342, 1355, 1401, 1417, 1436, 1494, 1497, 1509, 1517, 1701, 2183, 3028, 3030, 3065, 3101, 3108, 3117, 3120, 3155, 3178
Zero-point energy: 3.817 eV
Entropy at 298.15 K (vibrations below 60 cm^-1 counted as 60): 388.9 J/(mol K)
Rotational constants (GHz): 5.530, 0.863, 0.840

COC(=O)/C=C\N=[N+]=[N-], C4H5N3O2:

Frequencies (harmonic, cm-1): 37, 92, 98, 149, 172, 218, 276, 369, 382, 549, 552, 669, 726, 766, 821, 902, 966, 1040, 1058, 1186, 1209, 1224, 1261, 1320, 1450, 1482, 1496, 1509, 1682, 1785, 2182, 3065, 3146, 3161, 3180, 3228
Zero-point energy: 2.691 eV
Entropy at 298.15 K (vibrations below 60 cm^-1 counted as 60): 395.8 J/(mol K)
Rotational constants (GHz): 7.157, 0.686, 0.628